## Electron affinities of radicals (calculated, isolated molecules, 298.15 K, ±0.6 kcal/mol)

radical: anion, electron affinity (kcal/mol)
COC1=Nc2ccc(C#N)cc2[N]1: COc1nc2ccc(C#N)cc2[n-]1, 82.2
CCCC[CH]C(C)=O: CCCC[CH-]C(C)=O, 39.9
[CH2]C(=O)CCCCC: [CH2-]C(=O)CCCCC, 43.3
N#C[CH]CNC(=O)C(N)CCl: N#C[CH-]CNC(=O)C(N)CCl, 44.1
N#CCC[N]C(=O)C(N)CCl: N#CCC[N-]C(=O)C(N)CCl, 83.8
CC(C)(C)C1CCN(C([O])=O)C1: CC(C)(C)C1CCN(C(=O)[O-])C1, 74.6
[C]#CCC(C=C)OCC=CS(C)=O: [C-]#CCC(C=C)OCC=CS(C)=O, 74.0
C#CCC(C=C)OCC=CS([CH2])=O: C#CCC(C=C)OCC=CS([CH2-])=O, 43.3
N#C[CH]C(=C=O)Cc1ccc([N+](=O)[O-])cc1: N#C[CH-]C(=C=O)Cc1ccc([N+](=O)[O-])cc1, 45.9
[CH2]C(=O)Nc1cc2ccc(S)cc2o1: [CH2-]C(=O)Nc1cc2ccc(S)cc2o1, 53.4
CC(=O)[N]c1cc2ccc(S)cc2o1: CC(=O)[N-]c1cc2ccc(S)cc2o1, 65.4
CC(=O)Nc1cc2ccc([S])cc2o1: CC(=O)Nc1cc2ccc([S-])cc2o1, 53.9
[C]#CCN=CCCC: [C-]#CCN=CCCC, 74.6
CC(C)(C)c1cc(Br)oc1C([NH])=O: CC(C)(C)c1cc(Br)oc1C([NH-])=O, 75.2